Computed geometry and vibrations of C#CC(=C)/C=C\S, C6H6S (isolated molecules, Å, at the energy minimum):

Vibrational wavenumbers, cm⁻¹: 30, 157, 213, 228, 286, 323, 392, 505, 605, 627, 659, 681, 702, 705, 775, 789, 908, 963, 974, 1007, 1247, 1342, 1396, 1442, 1604, 1649, 2157, 2715, 3157, 3161, 3182, 3262, 3460
Zero-point energy: 59.0 kcal/mol
Entropy at 298.15 K (vibrations below 60 cm^-1 counted as 60): 363.7 J/(mol K)
Rotational constants (GHz): 3.394, 1.596, 1.085

13
C6H6S
S -2.655 0.751 -0.267
H -1.532 1.214 -2.271
H 2.573 -0.252 -1.062
H 0.655 0.580 -2.019
C -1.261 0.793 -1.311
C 0.093 -0.468 1.225
C 0.734 -0.171 -0.024
H -2.073 0.204 0.803
C 2.048 -0.456 -0.140
H -0.816 -0.980 3.240
C 0.022 0.419 -1.154
H 2.598 -0.891 0.680
C -0.385 -0.744 2.299